Bond lengths and angles of CSCNC(=O)[C@@H](N)C=O, computed (isolated molecules, atoms numbered as in the SMILES, hydrogens last)

| bond | length (Å) |
| --- | --- |
| C1-S2 | 1.800 |
| S2-C3 | 1.807 |
| C3-N4 | 1.438 |
| N4-C5 | 1.346 |
| C5=O6 | 1.221 |
| C5-C7 | 1.533 |
| C7-N8 | 1.445 |
| C7-C9 | 1.519 |
| C9=O10 | 1.206 |

| angle | value (degrees) |
| --- | --- |
| C1-S2-C3 | 98.8 |
| S2-C3-N4 | 113.7 |
| C3-N4-C5 | 122.1 |
| N4-C5-O6 | 125.6 |
| N4-C5-C7 | 114.4 |
| O6-C5-C7 | 120.0 |
| C5-C7-N8 | 114.4 |
| C5-C7-C9 | 106.3 |
| N8-C7-C9 | 111.0 |
| C7-C9-O10 | 122.2 |